# Electron affinities of radicals, computed (isolated molecules, 298.15 K, machine-learned potential, ±2 kJ/mol)

| radical | anion | electron affinity (kJ/mol) |
| --- | --- | --- |
| CN(C)C1=CC=C([N+](=O)[O-])[N]1 | CN(C)c1ccc([N+](=O)[O-])[n-]1 | 241 |